# Electron affinities of radicals, computed (gas phase, 298.15 K, ±0.5 kcal/mol)

radical: anion, electron affinity (kcal/mol)
- COC(=O)C([NH])C(=O)OCc1ccccc1: COC(=O)C([NH-])C(=O)OCc1ccccc1, 38.5
- COC(=O)[C](N)C(=O)OCc1ccccc1: COC(=O)[C-](N)C(=O)OCc1ccccc1, 39.2
- C[C](C=O)C1CO1: C[C-](C=O)C1CO1, 46.0
- CS(=O)(=O)[CH]OB(O)O: CS(=O)(=O)[CH-]OB(O)O, 51.8
- C=Cc1cc([NH])ccn1: C=Cc1cc([NH-])ccn1, 54.3
- [CH2]S(=O)(=O)COB(O)O: [CH2-]S(=O)(=O)COB(O)O, 64.7
- C=Cc1cccc2c1[N]C(Br)=C2: C=Cc1cccc2cc(Br)[n-]c12, 67.2
- [C]#Cc1ccc2cccc(-c3ccccc3)c2c1: [C-]#Cc1ccc2cccc(-c3ccccc3)c2c1, 75.2
- O=S(=O)([N]c1ccccn1)c1cnc2nccnc2n1: O=S(=O)([N-]c1ccccn1)c1cnc2nccnc2n1, 87.6
- CS(=O)(=O)COB([O])O: CS(=O)(=O)COB([O-])O, 92.9